**Computed conformers (gas phase, atoms numbered as in the SMILES, hydrogens last, ±0.004 eV)**

C=C[C@@H](C)S/C=C/CCO

conformer: shape | ΔE (eV)
1: C1-C2-C3-C4 126°; C2-C3-S5-C6 63°; C3-S5-C6-C7 152°; C6-C7-C8-C9 -101°; C7-C8-C9-O10 64° | 0.000
2: C1-C2-C3-C4 -7°; C2-C3-S5-C6 -64°; C3-S5-C6-C7 -147°; C6-C7-C8-C9 -110°; C7-C8-C9-O10 62° | 0.013
3: C1-C2-C3-C4 -6°; C2-C3-S5-C6 -64°; C3-S5-C6-C7 -146°; C6-C7-C8-C9 102°; C7-C8-C9-O10 -64° | 0.014
4: C1-C2-C3-C4 -8°; C2-C3-S5-C6 -61°; C3-S5-C6-C7 -137°; C6-C7-C8-C9 -16°; C7-C8-C9-O10 -65° | 0.072
5: C1-C2-C3-C4 -8°; C2-C3-S5-C6 -64°; C3-S5-C6-C7 -143°; C6-C7-C8-C9 -111°; C7-C8-C9-O10 -61° | 0.084

C=C[C@@H](C)S/C=C\CCO

1: C1-C2-C3-C4 126°; C2-C3-S5-C6 64°; C3-S5-C6-C7 153°; C6-C7-C8-C9 98°; C7-C8-C9-O10 -63° | 0.000
2: C1-C2-C3-C4 125°; C2-C3-S5-C6 64°; C3-S5-C6-C7 -174°; C6-C7-C8-C9 109°; C7-C8-C9-O10 -63° | 0.019
3: C1-C2-C3-C4 125°; C2-C3-S5-C6 63°; C3-S5-C6-C7 161°; C6-C7-C8-C9 81°; C7-C8-C9-O10 59° | 0.032
4: C1-C2-C3-C4 -7°; C2-C3-S5-C6 -65°; C3-S5-C6-C7 -145°; C6-C7-C8-C9 94°; C7-C8-C9-O10 -59° | 0.052
5: C1-C2-C3-C4 -7°; C2-C3-S5-C6 -65°; C3-S5-C6-C7 -149°; C6-C7-C8-C9 -102°; C7-C8-C9-O10 -62° | 0.071

C=CO[C@@H](/C=C\CC(C)=O)[N+](=O)[O-]

1: C1-C2-O3-C4 4°; C2-O3-C4-C5 170°; O3-C4-C5-C6 -146°; C5-C6-C7-C8 80°; C6-C7-C8-C9 80° | 0.000
2: C1-C2-O3-C4 5°; C2-O3-C4-C5 169°; O3-C4-C5-C6 37°; C5-C6-C7-C8 150°; C6-C7-C8-C9 -165° | 0.013
3: C1-C2-O3-C4 6°; C2-O3-C4-C5 167°; O3-C4-C5-C6 37°; C5-C6-C7-C8 -96°; C6-C7-C8-C9 164° | 0.029
4: C1-C2-O3-C4 162°; C2-O3-C4-C5 164°; O3-C4-C5-C6 -143°; C5-C6-C7-C8 78°; C6-C7-C8-C9 83° | 0.056
5: C1-C2-O3-C4 4°; C2-O3-C4-C5 170°; O3-C4-C5-C6 -10°; C5-C6-C7-C8 70°; C6-C7-C8-C9 27° | 0.057

CC(=O)CC(=O)[C@@H](O)C(=O)O

1: C1-C2-C4-C5 155°; C2-C4-C5-O6 135°; C4-C5-C7-O8 -174°; C5-C7-O8-H18 -4°; C5-C7-C9-O10 60°; hydrogen bond O8-H···O6 1.95 Å; hydrogen bond O11-H···O8 1.91 Å | 0.000
2: C1-C2-C4-C5 163°; C2-C4-C5-O6 111°; C4-C5-C7-O8 -3°; C5-C7-O8-H18 131°; C5-C7-C9-O10 -136°; hydrogen bond O8-H···O10 2.00 Å; hydrogen bond O11-H···O6 1.90 Å | 0.068
3: C1-C2-C4-C5 -160°; C2-C4-C5-O6 -115°; C4-C5-C7-O8 12°; C5-C7-O8-H18 137°; C5-C7-C9-O10 -137°; hydrogen bond O8-H···O10 2.01 Å; hydrogen bond O11-H···O6 1.83 Å | 0.075
4: C1-C2-C4-C5 -66°; C2-C4-C5-O6 -12°; C4-C5-C7-O8 170°; C5-C7-O8-H18 4°; C5-C7-C9-O10 61°; hydrogen bond O8-H···O6 1.95 Å; hydrogen bond O11-H···O8 1.90 Å | 0.113